## Acidities of CP(C)n1ncnc1N (computed, gas phase, 298.15 K, ±0.5 kcal/mol)

ion formed         atom  deprotonation enthalpy (kcal/mol)
CP(C)n1ncnc1[NH-]  N     352.7